Proton affinities of NCC1COC(Cc2ccccc2)C1 (computed, isolated molecules, 298.15 K, ±0.6 kcal/mol)

ion formed: atom; proton affinity (kcal/mol)
- [NH3+]CC1COC(Cc2ccccc2)C1: N; 235.8